Isomers, calculated (isolated molecules, 298.15 K):

**C5H6BrNO3 (±0.2 kcal/mol)**

| isomer | ΔH relative to the lowest isomer listed (kcal/mol) |
| --- | --- |
| NC(=O)[C@H]1COC(=O)[C@@H]1Br | 0.0 |
| NC(=O)[C@H]1COC(=O)[C@H]1Br | 1.3 |

**C11H11NO (±0.6 kcal/mol)**

| isomer | ΔH relative to the lowest isomer listed (kcal/mol) |
| --- | --- |
| N#CCCO/C=C/c1ccccc1 | 0.0 |
| N#CC/C=C/OCc1ccccc1 | 3.0 |